# Electron affinities of radicals (computed, isolated molecules, 298.15 K, ±0.03 eV)

| radical | anion | electron affinity (eV) |
| --- | --- | --- |
| CN(C)C(=O)[CH]CC(=O)c1ccc(C#N)cc1 | CN(C)C(=O)[CH-]CC(=O)c1ccc(C#N)cc1 | 2.383 |
| CN(C)C(=O)C[CH]C(=O)c1ccc(C#N)cc1 | CN(C)C(=O)C[CH-]C(=O)c1ccc(C#N)cc1 | 2.842 |